Calculated positions (Å) and forces (eV/Å, ±0.009), distorted molecules. Atoms in the order of the SMILES, hydrogens last

**C[Si](C)(C)/C=C\C=N/Oc1ccccc1**

Energy above the relaxed shape: 0.524 eV

32
positions, forces
C 0.025 -3.397 -1.598 0.984 -2.119 0.323
Si 1.471 -2.996 -0.489 1.321 -0.314 -0.933
C 1.133 -3.492 1.265 0.825 0.868 0.412
C 3.045 -3.943 -1.125 -1.697 0.774 1.955
C 1.927 -1.163 -0.636 2.177 -1.719 -0.655
C 1.189 -0.130 -0.307 -0.629 2.315 -0.126
C -0.185 -0.224 0.162 0.337 -0.805 0.370
N -0.953 0.767 0.414 -1.669 -1.564 0.539
O -0.440 1.966 0.143 1.285 1.231 -0.562
C -1.296 3.012 0.401 -0.284 -0.412 0.186
C -2.543 2.843 0.956 -1.169 1.548 0.661
C -3.314 4.020 1.211 0.479 -0.698 -0.261
C -2.831 5.293 0.895 0.575 -0.951 -0.167
C -1.563 5.429 0.338 0.035 -2.173 0.075
C -0.810 4.258 0.092 0.371 1.531 -0.195
H -0.836 -2.881 -1.289 -1.255 0.608 0.234
H -0.173 -4.520 -1.548 0.157 1.403 -0.092
H 0.271 -3.146 -2.615 -0.027 0.122 -0.459
H 1.032 -4.559 1.328 -0.273 -0.509 0.145
H 1.979 -3.193 1.918 -0.370 -0.200 -0.391
H 0.264 -2.975 1.657 -0.280 -0.186 0.101
H 3.291 -3.670 -2.096 0.413 0.560 -1.815
H 2.873 -4.996 -1.095 -0.012 -0.776 0.103
H 3.860 -3.678 -0.471 0.412 -0.064 0.242
H 2.971 -0.936 -1.022 -1.293 -0.295 0.489
H 1.586 0.892 -0.454 -0.392 -0.641 0.212
H -0.614 -1.234 0.397 0.294 1.225 -0.262
H -2.898 1.877 1.257 -0.098 -0.164 -0.090
H -4.300 3.925 1.660 0.230 -0.074 -0.091
H -3.397 6.166 1.073 -0.684 0.655 0.265
H -1.165 6.378 0.104 0.361 0.775 -0.222
H 0.190 4.322 -0.325 -0.126 0.050 0.010

**COC(=O)/C=C\[C@@H](O)B(O)O**

Energy above the relaxed shape: 0.254 eV

20
positions, forces
C 0.266 -0.347 -3.652 -0.899 -0.815 0.114
O -0.060 0.652 -2.698 -0.161 0.409 0.588
C -0.056 0.258 -1.404 0.250 -0.694 -1.020
O 0.204 -0.903 -1.099 -0.181 0.828 0.095
C -0.386 1.363 -0.510 -0.225 0.198 1.194
C -0.095 1.330 0.826 -0.474 1.047 -1.809
C 0.639 0.331 1.616 -0.480 -0.172 0.365
O 1.287 1.003 2.694 -1.090 -1.129 1.593
B -0.371 -0.824 2.071 -0.696 -1.353 1.333
O -0.915 -1.804 1.269 0.805 1.478 0.437
O -0.642 -0.869 3.442 0.296 0.274 -1.043
H 0.211 0.081 -4.644 0.129 0.299 0.106
H -0.449 -1.177 -3.588 0.058 0.244 -0.006
H 1.220 -0.763 -3.423 0.815 -0.145 -0.066
H -0.910 2.227 -0.948 0.449 -0.590 0.279
H -0.363 2.216 1.391 -0.079 -0.055 0.069
H 1.386 -0.131 1.010 0.642 -0.432 -0.592
H 0.868 0.595 3.507 0.908 0.892 -1.149
H -0.574 -1.603 0.381 -0.134 -0.363 -0.327
H -1.202 -1.607 3.697 0.067 0.081 -0.161

**C=CCN[C@@H](C(=O)O)c1ccncc1**

Energy above the relaxed shape: 10.284 eV

26
positions, forces
C 0.652 1.548 2.922 16.853 -9.257 -32.727
C 0.563 2.183 1.620 -0.162 -3.532 3.665
C 1.112 1.669 0.299 2.637 3.338 -1.575
N 0.197 1.687 -0.810 -1.292 0.958 1.657
C -0.764 0.724 -0.706 -1.126 -3.569 7.655
C -1.743 0.621 -1.623 -2.595 -0.934 -12.215
O -1.312 0.950 -2.815 -2.961 -0.797 3.785
O -2.998 -0.102 -1.493 3.009 1.617 1.710
C -0.224 -0.768 -0.436 -6.302 4.468 9.167
C -0.382 -1.496 0.864 4.229 -4.120 -6.190
C 0.169 -2.815 0.954 1.057 3.877 -3.013
N 1.082 -3.269 -0.079 -2.624 -3.220 7.341
C 1.148 -2.541 -1.043 0.302 3.639 -5.428
C 0.471 -1.285 -1.274 7.480 -3.863 -10.096
H 0.309 1.731 3.573 -14.308 8.109 27.090
H 1.380 0.561 2.832 -2.019 2.610 0.779
H -0.145 2.953 1.515 -0.572 1.221 -0.206
H 1.767 2.788 -0.167 -0.721 -3.606 1.729
H 1.627 0.652 0.259 0.148 1.647 0.865
H 0.532 1.827 -1.717 0.687 0.133 -1.207
H -1.494 0.762 0.173 1.542 1.020 0.486
H -3.585 0.000 -2.246 0.709 0.403 -0.503
H -0.967 -1.220 1.563 -3.952 2.321 4.738
H 0.047 -3.370 1.823 -0.060 -1.132 1.157
H 1.757 -2.902 -1.834 0.704 -0.059 -0.852
H 0.718 -0.740 -2.306 -0.662 -1.274 2.187

**CC/C=C/OCOC(F)(F)F**

Energy above the relaxed shape: 8.940 eV

20
positions, forces
C 1.035 3.089 -0.038 -5.639 6.032 -4.284
C 0.985 2.037 0.817 1.955 -7.605 7.107
C 0.313 0.707 0.351 4.857 5.696 -0.632
C -0.764 0.426 0.889 -3.934 -5.935 -1.583
O -1.405 -0.921 0.238 -1.297 5.355 20.118
C -1.356 -1.051 -0.862 -4.747 -21.155 -4.907
O 0.039 -2.065 -1.162 -2.125 1.829 0.887
C 0.022 -3.225 -0.509 -3.158 3.718 1.203
F 0.035 -3.211 0.953 -0.003 0.283 -2.532
F -1.051 -3.979 -0.803 0.050 -0.289 0.277
F 1.072 -3.715 -0.906 4.951 -4.747 -0.458
H 1.439 3.961 0.441 0.339 0.450 -0.066
H 1.397 3.027 -1.096 0.074 -0.623 1.196
H -0.200 3.376 -0.207 3.105 -0.153 0.043
H 2.114 1.836 0.993 -1.601 -0.572 0.349
H 0.491 2.014 2.056 1.504 1.429 -3.614
H 0.741 0.332 -0.487 0.731 -1.583 -2.447
H -1.087 0.447 1.843 -1.543 0.737 2.627
H -2.176 -1.885 -1.219 1.758 2.135 0.063
H -1.166 -0.439 -1.377 4.724 14.998 -13.345